**Computed conformers (gas phase, atoms numbered as in the SMILES, hydrogens last, machine-learned potential, ±0.004 eV)**

CN(C)[C@H]1CC[C@H](/C=C\[C@@H]2CC[C@H]3CCCC[C@@H]3C2)C1

conformer: shape | energy above the lowest (eV)
1: C1-N2-C4-C5 176°; C6-C7-C8-C9 136°; C8-C9-C10-C11 -124°; C9 on C10 equatorial; C14 on C13 equatorial; C17 on C18 equatorial; C12 on C13 equatorial; C19 on C18 equatorial | 0.000
2: C1-N2-C4-C5 165°; C6-C7-C8-C9 121°; C8-C9-C10-C11 -117°; C9 on C10 equatorial; C14 on C13 equatorial; C17 on C18 equatorial; C12 on C13 equatorial; C19 on C18 equatorial | 0.046
3: C1-N2-C4-C5 64°; C6-C7-C8-C9 131°; C8-C9-C10-C11 -150°; C9 on C10 equatorial; C14 on C13 equatorial; C17 on C18 equatorial; C12 on C13 equatorial; C19 on C18 equatorial | 0.049
4: C1-N2-C4-C5 -65°; C6-C7-C8-C9 -69°; C8-C9-C10-C11 -115°; C9 on C10 equatorial; C14 on C13 equatorial; C17 on C18 equatorial; C12 on C13 equatorial; C19 on C18 equatorial | 0.147
5: C1-N2-C4-C5 65°; C6-C7-C8-C9 9°; C8-C9-C10-C11 -103°; C9 on C10 equatorial; C14 on C13 equatorial; C17 on C18 equatorial; C12 on C13 equatorial; C19 on C18 equatorial | 0.190

CN(C)[C@H]1CC[C@H](/C=C\[C@@H]2CC[C@@H]3CCCC[C@H]3C2)C1

1: C1-N2-C4-C5 176°; C6-C7-C8-C9 115°; C8-C9-C10-C11 -152°; C9 on C10 axial; C14 on C13 equatorial; C17 on C18 equatorial; C12 on C13 equatorial; C19 on C18 equatorial | 0.000
2: C1-N2-C4-C5 178°; C6-C7-C8-C9 110°; C8-C9-C10-C11 -142°; C9 on C10 axial; C14 on C13 equatorial; C17 on C18 equatorial; C12 on C13 equatorial; C19 on C18 equatorial | 0.011
3: C1-N2-C4-C5 -71°; C6-C7-C8-C9 122°; C8-C9-C10-C11 -158°; C9 on C10 axial; C14 on C13 equatorial; C17 on C18 equatorial; C12 on C13 equatorial; C19 on C18 equatorial | 0.037
4: C1-N2-C4-C5 65°; C6-C7-C8-C9 127°; C8-C9-C10-C11 -117°; C9 on C10 axial; C14 on C13 equatorial; C17 on C18 equatorial; C12 on C13 equatorial; C19 on C18 equatorial | 0.068
5: C1-N2-C4-C5 -176°; C6-C7-C8-C9 153°; C8-C9-C10-C11 -124°; C9 on C10 axial; C14 on C13 equatorial; C17 on C18 equatorial; C12 on C13 equatorial; C19 on C18 equatorial | 0.071